# Conformers, calculated (isolated molecules, atoms numbered as in the SMILES, hydrogens last, ±0.004 eV)

## CC(=O)CC(=O)C[C@@H](O)c1ccc(N)cc1

conformer: shape | energy above the lowest (eV)
1: C1-C2-C4-C5 -74°; C2-C4-C5-O6 108°; C4-C5-C7-C8 141°; C5-C7-C8-O9 176°; C7-C8-O9-H25 172° | 0.000
2: C1-C2-C4-C5 -91°; C2-C4-C5-O6 87°; C4-C5-C7-C8 167°; C5-C7-C8-O9 61°; C7-C8-O9-H25 -61°; hydrogen bond O9-H···O6 2.08 Å | 0.004
3: C1-C2-C4-C5 -170°; C2-C4-C5-O6 102°; C4-C5-C7-C8 166°; C5-C7-C8-O9 62°; C7-C8-O9-H25 -61°; hydrogen bond O9-H···O6 2.06 Å | 0.023
4: C1-C2-C4-C5 -72°; C2-C4-C5-O6 -1°; C4-C5-C7-C8 -113°; C5-C7-C8-O9 -68°; C7-C8-O9-H25 37°; hydrogen bond O9-H···O6 2.02 Å | 0.032
5: C1-C2-C4-C5 -176°; C2-C4-C5-O6 118°; C4-C5-C7-C8 -108°; C5-C7-C8-O9 -65°; C7-C8-O9-H25 32°; hydrogen bond O9-H···O6 2.02 Å | 0.052

## CC(=O)CC(=O)C[C@@H](O)c1cccs1

1: C1-C2-C4-C5 -90°; C2-C4-C5-O6 88°; C4-C5-C7-C8 170°; C5-C7-C8-O9 61°; C7-C8-O9-H23 -63°; hydrogen bond O9-H···O6 2.08 Å | 0.000
2: C1-C2-C4-C5 -81°; C2-C4-C5-O6 74°; C4-C5-C7-C8 66°; C5-C7-C8-O9 -70°; C7-C8-O9-H23 81°; hydrogen bond O9-H···O3 1.88 Å | 0.003
3: C1-C2-C4-C5 -65°; C2-C4-C5-O6 90°; C4-C5-C7-C8 52°; C5-C7-C8-O9 55°; C7-C8-O9-H23 -172° | 0.048
4: C1-C2-C4-C5 180°; C2-C4-C5-O6 -115°; C4-C5-C7-C8 107°; C5-C7-C8-O9 179°; C7-C8-O9-H23 178° | 0.054
5: C1-C2-C4-C5 92°; C2-C4-C5-O6 -107°; C4-C5-C7-C8 39°; C5-C7-C8-O9 56°; C7-C8-O9-H23 172° | 0.056

## CC(=O)CC(=O)C[C@@H](O)c1ccncc1

1: C1-C2-C4-C5 82°; C2-C4-C5-O6 -110°; C4-C5-C7-C8 -141°; C5-C7-C8-O9 -66°; C7-C8-O9-H24 49°; hydrogen bond O9-H···O6 2.00 Å | 0.000
2: C1-C2-C4-C5 -169°; C2-C4-C5-O6 103°; C4-C5-C7-C8 166°; C5-C7-C8-O9 64°; C7-C8-O9-H24 -62°; hydrogen bond O9-H···O6 2.07 Å | 0.035
3: C1-C2-C4-C5 88°; C2-C4-C5-O6 -86°; C4-C5-C7-C8 -178°; C5-C7-C8-O9 60°; C7-C8-O9-H24 -65°; hydrogen bond O9-H···O6 2.12 Å | 0.056
4: C1-C2-C4-C5 -176°; C2-C4-C5-O6 120°; C4-C5-C7-C8 -113°; C5-C7-C8-O9 -64°; C7-C8-O9-H24 32°; hydrogen bond O9-H···O6 1.99 Å | 0.085

## CC(=O)C[C@@H](O)C(N)=O

1: C1-C2-C4-C5 -149°; C2-C4-C5-O6 -65°; C4-C5-O6-H16 49°; C4-C5-C7-N8 -151°; C5-C7-N8-H17 10°; hydrogen bond O6-H···O3 1.97 Å | 0.000
2: C1-C2-C4-C5 169°; C2-C4-C5-O6 63°; C4-C5-O6-H16 -62°; C4-C5-C7-N8 -130°; C5-C7-N8-H17 2°; hydrogen bond O6-H···O3 2.05 Å | 0.008
3: C1-C2-C4-C5 -165°; C2-C4-C5-O6 156°; C4-C5-O6-H16 120°; C4-C5-C7-N8 66°; C5-C7-N8-H17 179°; hydrogen bond O6-H···O9 1.92 Å; hydrogen bond N8-H···O3 1.97 Å | 0.018
4: C1-C2-C4-C5 86°; C2-C4-C5-O6 -72°; C4-C5-O6-H16 154°; C4-C5-C7-N8 31°; C5-C7-N8-H17 -34°; hydrogen bond O6-H···O9 2.03 Å; hydrogen bond N8-H···O3 2.14 Å | 0.142

## CC(=O)C[C@@H](O)CC(=O)CC(F)F

1: C1-C2-C4-C5 171°; C2-C4-C5-O6 62°; C4-C5-O6-H20 -61°; C4-C5-C7-C8 -52°; C5-C7-C8-O9 97°; hydrogen bond O6-H···O3 2.05 Å | 0.000
2: C1-C2-C4-C5 -154°; C2-C4-C5-O6 -53°; C4-C5-O6-H20 40°; C4-C5-C7-C8 -53°; C5-C7-C8-O9 85°; hydrogen bond O6-H···O3 1.88 Å | 0.029